A distorted molecule: calculated forces (eV/Å, ±0.009) and positions (Å); atoms in the order of the SMILES, hydrogens last

CC(=O)CCC=C=COC(C)=O:

Energy above the relaxed shape: 1.633 eV

atom  Fx (eV/Å)  Fy (eV/Å)  Fz (eV/Å)  x (Å)   y (Å)   z (Å)
C1    -0.001     0.010      0.029      1.451   -1.151  -1.235
C2    0.035      -0.026     0.046      0.359   -1.608  -0.307
O3    -0.003     -0.003     -0.024     0.544   -1.767  0.879
C4    -0.007     -0.013     -0.004     -0.988  -1.885  -0.947
C5    0.117      0.369      0.021      -2.140  -1.900  0.039
C6    3.144      4.439      -1.059     -2.475  -0.538  0.588
C7    -12.976    -17.327    4.006      -1.666  0.652   0.323
C8    8.617      11.534     -3.112     -0.980  1.545   0.099
O9    0.767      0.504      0.230      0.052   1.858   0.985
C10   -0.102     -0.019     0.095      1.205   2.274   0.408
C11   0.047      0.023      -0.029     2.232   2.578   1.453
O12   0.020      -0.009     -0.034     1.357   2.356   -0.783
H13   0.001      -0.001     -0.016     1.472   -1.766  -2.135
H14   -0.009     -0.002     -0.009     2.411   -1.190  -0.729
H15   0.007      0.007      -0.010     1.246   -0.124  -1.542
H16   0.015      -0.007     -0.013     -0.901  -2.858  -1.439
H17   -0.015     0.003      -0.010     -1.159  -1.154  -1.740
H18   -0.023     0.006      -0.003     -3.031  -2.314  -0.436
H19   0.004      0.002      0.004      -1.893  -2.553  0.878
H20   0.173      0.257      -0.064     -3.351  -0.459  1.223
H21   0.202      0.272      -0.068     -1.082  2.205   -0.749
H22   -0.004     0.005      0.000      1.817   3.247   2.202
H23   -0.008     -0.002     0.011      3.104   3.020   0.983
H24   -0.001     -0.022     0.011      2.508   1.651   1.951